## Computed electron affinities of radicals (isolated molecules, 298.15 K, ±1.9 kJ/mol)

radical,anion,electron affinity (kJ/mol)
O=C[C]1C=CNC=C1,O=C[C-]1C=CNC=C1,92.3
O=CC1C=C[N]C=C1,O=CC1C=C[N-]C=C1,180.5